# Reaction energies, calculated (gas phase, 298.15 K, ±0.019 to 0.05 eV)

{"reaction": "COCC#CCCC(C)=O + [H][H] → COCC#CCCC(C)O", "delta_h_ev": -0.604}
{"reaction": "COCC#CCCC(C)=O + C → CC=O + CCCC#CCOC", "delta_h_ev": 0.409}
{"reaction": "COCC#CCCC(C)=O + ClCl → COCC#CCCC(=O)CCl + Cl", "delta_h_ev": -1.091}
{"reaction": "COCC#CCCC(C)=O + [H][H] → COCC=CCCC(C)=O", "delta_h_ev": -1.742}
{"reaction": "COCC#CCCC(C)=O + C#N → COCC#CCCC(C)(O)C#N", "delta_h_ev": -0.551}
{"reaction": "COCC#CCCC(C)=O + CN → CN=C(C)CCC#CCOC + O", "delta_h_ev": -0.019}
{"reaction": "COCC#CCCC(C)=O + ClCl → COCC#CCC(Cl)C(C)=O + Cl", "delta_h_ev": -1.186}
{"reaction": "COCC#CCCC(C)=O + C → CC#CCCC(C)=O + COC", "delta_h_ev": 0.101}
{"reaction": "CC(O)C(C)O → CC(=O)C(C)O + [H][H]", "delta_h_ev": 0.604}
{"reaction": "CC(O)C(C)O → C=CC(C)O + O", "delta_h_ev": 0.609}
{"reaction": "CC(O)C(C)O + ClCl → CC(O)C(C)(O)Cl + Cl", "delta_h_ev": -1.607}
{"reaction": "CC(O)C(C)O + ClCl → CC(O)C(O)CCl + Cl", "delta_h_ev": -1.256}
{"reaction": "CC(O)C(C)O + C → CC + CC(O)CO", "delta_h_ev": 0.282}
{"reaction": "CC(O)C(C)O → CC=C(C)O + O", "delta_h_ev": 0.318}
{"reaction": "S=C(CC1CC1)c1ccc(Cl)cc1 + ClCl → S=C(CC1CC1)c1ccc(Cl)cc1Cl + Cl", "delta_h_ev": -1.113}
{"reaction": "S=C(CC1CC1)c1ccc(Cl)cc1 + C → Cc1ccc(Cl)cc1 + S=CCC1CC1", "delta_h_ev": 0.396}
{"reaction": "S=C(CC1CC1)c1ccc(Cl)cc1 + O[N+](=O)[O-] → O=[N+]([O-])c1cc(C(=S)CC2CC2)ccc1Cl + O", "delta_h_ev": -0.994}
{"reaction": "S=C(CC1CC1)c1ccc(Cl)cc1 + [H][H] → CCCCC(=S)c1ccc(Cl)cc1", "delta_h_ev": -1.565}
{"reaction": "S=C(CC1CC1)c1ccc(Cl)cc1 + O[N+](=O)[O-] → O=[N+]([O-])c1cc(Cl)ccc1C(=S)CC1CC1 + O", "delta_h_ev": -1.045}
{"reaction": "S=C(CC1CC1)c1ccc(Cl)cc1 + C → CCC1CC1 + S=Cc1ccc(Cl)cc1", "delta_h_ev": 0.251}
{"reaction": "S=C(CC1CC1)c1ccc(Cl)cc1 + ClCl → S=C(CC1(Cl)CC1)c1ccc(Cl)cc1 + Cl", "delta_h_ev": -1.238}
{"reaction": "S=C(CC1CC1)c1ccc(Cl)cc1 + ClCl → S=C(c1ccc(Cl)cc1)C(Cl)C1CC1 + Cl", "delta_h_ev": -1.209}
{"reaction": "O=C(OO)C1CCCC(CO)C1 + ClCl → O=C(OO)C1CCCC(CO)C1Cl + Cl", "delta_h_ev": -1.339}
{"reaction": "O=C(OO)C1CCCC(CO)C1 + CSC → O=C(O)C1CCCC(CO)C1 + CS(C)=O", "delta_h_ev": -2.037}
{"reaction": "O=C(OO)C1CCCC(CO)C1 + C → CC1CCCC(C(=O)OO)C1 + CO", "delta_h_ev": 0.231}
{"reaction": "O=C(OO)C1CCCC(CO)C1 + ClCl → O=C(OO)C1(Cl)CCCC(CO)C1 + Cl", "delta_h_ev": -1.181}
{"reaction": "O=C(OO)C1CCCC(CO)C1 + [H][H] → O=C(O)C1CCCC(CO)C1 + O", "delta_h_ev": -3.360}
{"reaction": "O=C(OO)C1CCCC(CO)C1 → O=CC1CCCC(C(=O)OO)C1 + [H][H]", "delta_h_ev": 0.768}
{"reaction": "O=C(OO)C1CCCC(CO)C1 + C → CC1CCCC(CO)C1 + O=COO", "delta_h_ev": 0.469}
{"reaction": "O=C(OO)C1CCCC(CO)C1 → C=C1CCCC(C(=O)OO)C1 + O", "delta_h_ev": 0.306}
{"reaction": "NC(=O)c1cccc2ncnc(NNB(O)O)c12 + ClCl → NC(=O)c1cc(Cl)cc2ncnc(NNB(O)O)c12 + Cl", "delta_h_ev": -1.285}
{"reaction": "NC(=O)c1cccc2ncnc(NNB(O)O)c12 + O[N+](=O)[O-] → NC(=O)c1ccc([N+](=O)[O-])c2ncnc(NNB(O)O)c12 + O", "delta_h_ev": -0.980}
{"reaction": "NC(=O)c1cccc2ncnc(NNB(O)O)c12 + ClCl → NC(=O)c1cccc2nc(Cl)nc(NNB(O)O)c12 + Cl", "delta_h_ev": -1.336}
{"reaction": "NC(=O)c1cccc2ncnc(NNB(O)O)c12 + O → N + O=C(O)c1cccc2ncnc(NNB(O)O)c12", "delta_h_ev": 0.139}
{"reaction": "NC(=O)c1cccc2ncnc(NNB(O)O)c12 + O[N+](=O)[O-] → NC(=O)c1c([N+](=O)[O-])ccc2ncnc(NNB(O)O)c12 + O", "delta_h_ev": -1.110}
{"reaction": "NC(=O)c1cccc2ncnc(NNB(O)O)c12 + C → Cc1cccc2ncnc(NNB(O)O)c12 + NC=O", "delta_h_ev": 0.410}
{"reaction": "CS(=O)(=O)c1cc(C(=O)O)cc(F)n1 + ClCl → O=C(O)c1cc(F)nc(S(=O)(=O)CCl)c1 + Cl", "delta_h_ev": -0.994}
{"reaction": "CS(=O)(=O)c1cc(C(=O)O)cc(F)n1 + CN → CNC(=O)c1cc(F)nc(S(C)(=O)=O)c1 + O", "delta_h_ev": -0.345}
{"reaction": "CS(=O)(=O)c1cc(C(=O)O)cc(F)n1 + CO → COC(=O)c1cc(F)nc(S(C)(=O)=O)c1 + O", "delta_h_ev": -0.252}
{"reaction": "CS(=O)(=O)c1cc(C(=O)O)cc(F)n1 + ClCl → CS(=O)(=O)c1nc(F)cc(C(=O)O)c1Cl + Cl", "delta_h_ev": -0.786}
{"reaction": "CS(=O)(=O)c1cc(C(=O)O)cc(F)n1 + C → Cc1cc(F)nc(S(C)(=O)=O)c1 + O=CO", "delta_h_ev": 0.218}
{"reaction": "CS(=O)(=O)c1cc(C(=O)O)cc(F)n1 → CS(=O)(=O)c1cccc(F)n1 + O=C=O", "delta_h_ev": -0.315}
{"reaction": "CS(=O)(=O)c1cc(C(=O)O)cc(F)n1 + ClCl → CS(=O)(=O)c1cc(C(=O)O)c(Cl)c(F)n1 + Cl", "delta_h_ev": -0.905}
{"reaction": "CS(=O)(=O)c1cc(C(=O)O)cc(F)n1 + O[N+](=O)[O-] → CS(=O)(=O)c1nc(F)cc(C(=O)O)c1[N+](=O)[O-] + O", "delta_h_ev": -0.574}
{"reaction": "CCC=Cc1cccc(Cl)c1 + O → CCC(O)Cc1cccc(Cl)c1", "delta_h_ev": -0.410}
{"reaction": "CCC=Cc1cccc(Cl)c1 + Cl → CCCC(Cl)c1cccc(Cl)c1", "delta_h_ev": -0.520}
{"reaction": "CCC=Cc1cccc(Cl)c1 + ClCl → CCC=Cc1ccc(Cl)c(Cl)c1 + Cl", "delta_h_ev": -1.181}
{"reaction": "CCC=Cc1cccc(Cl)c1 + O → CCCC(O)c1cccc(Cl)c1", "delta_h_ev": -0.327}
{"reaction": "CCC=Cc1cccc(Cl)c1 + ClCl → CC(Cl)C=Cc1cccc(Cl)c1 + Cl", "delta_h_ev": -1.332}
{"reaction": "CCC=Cc1cccc(Cl)c1 + O[N+](=O)[O-] → CCC=Cc1cc(Cl)cc([N+](=O)[O-])c1 + O", "delta_h_ev": -1.274}
{"reaction": "CCC=Cc1cccc(Cl)c1 + Br → CCC(Br)Cc1cccc(Cl)c1", "delta_h_ev": -0.683}
{"reaction": "CCC=Cc1cccc(Cl)c1 + BrBr → CCC(Br)C(Br)c1cccc(Cl)c1", "delta_h_ev": -1.137}
{"reaction": "CC(=O)c1nc(C2CC2)cc([N+](=O)[O-])n1 + ClCl → CC(=O)c1nc([N+](=O)[O-])cc(C2(Cl)CC2)n1 + Cl", "delta_h_ev": -1.168}
{"reaction": "CC(=O)c1nc(C2CC2)cc([N+](=O)[O-])n1 + ClCl → CC(=O)c1nc(C2CC2)c(Cl)c([N+](=O)[O-])n1 + Cl", "delta_h_ev": -0.984}
{"reaction": "CC(=O)c1nc(C2CC2)cc([N+](=O)[O-])n1 + C#N → CC(O)(C#N)c1nc(C2CC2)cc([N+](=O)[O-])n1", "delta_h_ev": -0.499}
{"reaction": "CC(=O)c1nc(C2CC2)cc([N+](=O)[O-])n1 + C → CC + O=Cc1nc(C2CC2)cc([N+](=O)[O-])n1", "delta_h_ev": 0.486}
{"reaction": "CC(=O)c1nc(C2CC2)cc([N+](=O)[O-])n1 + NO → CC(=NO)c1nc(C2CC2)cc([N+](=O)[O-])n1 + O", "delta_h_ev": -0.565}
{"reaction": "CC(=O)c1nc(C2CC2)cc([N+](=O)[O-])n1 + [H][H] → CC(O)c1nc(C2CC2)cc([N+](=O)[O-])n1", "delta_h_ev": -0.770}
{"reaction": "CC(=O)c1nc(C2CC2)cc([N+](=O)[O-])n1 + [H][H] → CCCc1cc([N+](=O)[O-])nc(C(C)=O)n1", "delta_h_ev": -1.439}
{"reaction": "CC(=O)c1nc(C2CC2)cc([N+](=O)[O-])n1 + C → CC=O + Cc1nc(C2CC2)cc([N+](=O)[O-])n1", "delta_h_ev": 0.157}